**Computed enthalpies of isomers (isolated molecules, 298.15 K)**

**C16H26N2O2SSi (±0.04 eV)**

isomer: enthalpy above the lowest of these (eV)
- C[Si](C)(C)[C@@H]1CC[C@@H]2CNC[C@@]21S(=O)(=O)Nc1ccccc1: 0.000
- C[C@@H]1C[C@@](C)([N+](=O)[O-])[C@H](Sc2ccccn2)C[C@H]1[Si](C)(C)C: 1.978

**C13H22O (±0.01 eV)**

- C=C[C@@H](O/C=C\C(C)(C)C)C1CCC1: 0.000
- C=C[C@@H](O/C=C/C(C)(C)C)C1CCC1: 0.017

**C4H8BrNS (±0.007 eV)**

- CSC/N=C/CBr: 0.000
- CSC/N=C\CBr: 0.153

**C6H8ClN (±0.008 eV)**

- N#C[C@@H]1CCC[C@H]1Cl: 0.000
- N#C[C@@H]1CCC[C@@H]1Cl: 0.040

**C14H17N3O3S (±0.013 eV)**

- CC(=O)Nc1cc(/C=N/C2CCCC2)cc(S)c1[N+](=O)[O-]: 0.000
- CC(=O)Nc1cc(/C=N\C2CCCC2)cc(S)c1[N+](=O)[O-]: 0.262

**C6H9NO (±0.008 eV)**

- CC#C/C=N\CCO: 0.000
- CC#C/C=N/CCO: 0.022

**C9H9N (±0.009 eV)**

- C#C[C@@H]1CCC=C[C@H]1C#N: 0.000
- C#C[C@@H]1CCC=C[C@@H]1C#N: 0.019

**C9H12O2 (±0.009 eV)**

- O=CCC(=O)/C=C/CC1CC1: 0.000
- O=CCC(=O)/C=C\CC1CC1: 0.128